**Conformers (calculated, isolated molecules, atoms numbered as in the SMILES, hydrogens last, machine-learned potential, ±0.4 kJ/mol)**

CC(=O)n1nnnc1S(N)(=O)=O:

conformer	shape	ΔE (kJ/mol)
1	C1-C2-N4-N5 0°; N7-C8-S9-N10 0°; C8-S9-N10-H16 -66°	0.0
2	C1-C2-N4-N5 -19°; N7-C8-S9-N10 -121°; C8-S9-N10-H16 -63°; hydrogen bond N10-H···O3 2.12 Å	0.8
3	C1-C2-N4-N5 178°; N7-C8-S9-N10 1°; C8-S9-N10-H16 67°	10.3

C=CCCOC(=S)Cc1ccccc1:

conformer	shape	ΔE (kJ/mol)
1	C1-C2-C3-C4 -113°; C2-C3-C4-O5 62°; C3-C4-O5-C6 82°; C4-O5-C6-S7 6°; O5-C6-C8-C9 76°	0.0
2	C1-C2-C3-C4 -119°; C2-C3-C4-O5 -56°; C3-C4-O5-C6 -81°; C4-O5-C6-S7 -8°; O5-C6-C8-C9 -68°	1.6
3	C1-C2-C3-C4 122°; C2-C3-C4-O5 64°; C3-C4-O5-C6 -173°; C4-O5-C6-S7 -3°; O5-C6-C8-C9 -68°	2.1
4	C1-C2-C3-C4 -119°; C2-C3-C4-O5 -64°; C3-C4-O5-C6 -178°; C4-O5-C6-S7 -2°; O5-C6-C8-C9 -73°	3.7
5	C1-C2-C3-C4 -117°; C2-C3-C4-O5 -177°; C3-C4-O5-C6 -179°; C4-O5-C6-S7 -2°; O5-C6-C8-C9 -77°	4.2